**Conformers (calculated, isolated molecules, atoms numbered as in the SMILES, hydrogens last, ±0.4 kJ/mol)**

CSCC(=O)NCS(C)(=O)=O:

conformer: shape | ΔE (kJ/mol)
1: C1-S2-C3-C4 69°; S2-C3-C4-O5 -158°; C3-C4-N6-C7 177°; C4-N6-C7-S8 -96°; N6-C7-S8-C9 68° | 0.0
2: C1-S2-C3-C4 -71°; S2-C3-C4-O5 85°; C3-C4-N6-C7 168°; C4-N6-C7-S8 -99°; N6-C7-S8-C9 64° | 1.1
3: C1-S2-C3-C4 83°; S2-C3-C4-O5 89°; C3-C4-N6-C7 166°; C4-N6-C7-S8 -93°; N6-C7-S8-C9 68° | 3.1
4: C1-S2-C3-C4 -66°; S2-C3-C4-O5 150°; C3-C4-N6-C7 172°; C4-N6-C7-S8 -103°; N6-C7-S8-C9 175° | 5.3

NC[C@H]1COCN[C@H](CCO)[C@@H](Cl)C1:

1: H15-N1-C2-C3 -176°; N1-C2-C3-C4 55°; N7-C8-C9-C10 -62°; C8-C9-C10-O11 -67°; C9-C10-O11-H30 -41° | 0.0
2: H15-N1-C2-C3 -70°; N1-C2-C3-C4 -66°; N7-C8-C9-C10 73°; C8-C9-C10-O11 -174°; C9-C10-O11-H30 -62° | 1.2
3: H15-N1-C2-C3 -74°; N1-C2-C3-C4 59°; N7-C8-C9-C10 -61°; C8-C9-C10-O11 -67°; C9-C10-O11-H30 -42° | 3.2
4: H15-N1-C2-C3 -73°; N1-C2-C3-C4 60°; N7-C8-C9-C10 68°; C8-C9-C10-O11 69°; C9-C10-O11-H30 -60° | 4.0
5: H15-N1-C2-C3 -71°; N1-C2-C3-C4 60°; N7-C8-C9-C10 177°; C8-C9-C10-O11 -55°; C9-C10-O11-H30 80° | 6.9

NC[C@H]1COCN[C@@H](CCO)[C@H](Cl)C1:

1: H15-N1-C2-C3 180°; N1-C2-C3-C4 175°; N7-C8-C9-C10 -67°; C8-C9-C10-O11 71°; C9-C10-O11-H30 175°; hydrogen bond N7-H···O11 2.29 Å | 0.0
2: H15-N1-C2-C3 73°; N1-C2-C3-C4 -66°; N7-C8-C9-C10 -180°; C8-C9-C10-O11 60°; C9-C10-O11-H30 -81° | 4.4
3: H15-N1-C2-C3 -175°; N1-C2-C3-C4 59°; N7-C8-C9-C10 76°; C8-C9-C10-O11 -51°; C9-C10-O11-H30 -57° | 5.3
4: H15-N1-C2-C3 -172°; N1-C2-C3-C4 173°; N7-C8-C9-C10 79°; C8-C9-C10-O11 -53°; C9-C10-O11-H30 -178°; hydrogen bond N7-H···O11 2.16 Å | 5.4
5: H15-N1-C2-C3 164°; N1-C2-C3-C4 65°; N7-C8-C9-C10 -56°; C8-C9-C10-O11 -175°; C9-C10-O11-H30 -175° | 5.6

NC[C@H]1COCN[C@@H](CCO)[C@@H](Cl)C1:

1: H15-N1-C2-C3 -73°; N1-C2-C3-C4 173°; N7-C8-C9-C10 -180°; C8-C9-C10-O11 53°; C9-C10-O11-H30 68° | 0.0
2: H15-N1-C2-C3 -65°; N1-C2-C3-C4 -60°; N7-C8-C9-C10 -68°; C8-C9-C10-O11 -62°; C9-C10-O11-H30 -71° | 0.9
3: H15-N1-C2-C3 173°; N1-C2-C3-C4 -69°; N7-C8-C9-C10 -69°; C8-C9-C10-O11 178°; C9-C10-O11-H30 -64° | 4.1
4: H15-N1-C2-C3 -159°; N1-C2-C3-C4 176°; N7-C8-C9-C10 24°; C8-C9-C10-O11 -74°; C9-C10-O11-H30 59°; hydrogen bond O11-H···N7 2.08 Å | 5.9
5: H15-N1-C2-C3 -173°; N1-C2-C3-C4 60°; N7-C8-C9-C10 -67°; C8-C9-C10-O11 -59°; C9-C10-O11-H30 70° | 15.0

CP(C)C[Si@](C)(CC(F)(F)F)c1nsc(O)n1:

1: C1-P2-C4-Si5 -175°; P2-C4-Si5-C6 -52°; C4-Si5-C7-C8 54°; Si5-C7-C8-F9 173°; C4-Si5-C12-N13 -119° | 0.0
2: C1-P2-C4-Si5 -177°; P2-C4-Si5-C6 -56°; C4-Si5-C7-C8 57°; Si5-C7-C8-F9 55°; C4-Si5-C12-N13 67° | 1.3
3: C1-P2-C4-Si5 173°; P2-C4-Si5-C6 60°; C4-Si5-C7-C8 173°; Si5-C7-C8-F9 174°; C4-Si5-C12-N13 -116° | 2.4
4: C1-P2-C4-Si5 -87°; P2-C4-Si5-C6 56°; C4-Si5-C7-C8 165°; Si5-C7-C8-F9 171°; C4-Si5-C12-N13 80° | 3.6
5: C1-P2-C4-Si5 -170°; P2-C4-Si5-C6 54°; C4-Si5-C7-C8 -63°; Si5-C7-C8-F9 176°; C4-Si5-C12-N13 1° | 4.9

FC(F)(F)c1ccc([C@H]2CC[C@H]2C2CCC2)cc1:

1: F1-C2-C5-C6 -140°; C7-C8-C9-C10 -15°; C11-C12-C13-C14 -77° | 0.0
2: F1-C2-C5-C6 -152°; C7-C8-C9-C10 160°; C11-C12-C13-C14 -180° | 2.9
3: F1-C2-C5-C6 -149°; C7-C8-C9-C10 158°; C11-C12-C13-C14 -78° | 3.9
4: F1-C2-C5-C6 -156°; C7-C8-C9-C10 175°; C11-C12-C13-C14 -66° | 10.7
5: F1-C2-C5-C6 -150°; C7-C8-C9-C10 -171°; C11-C12-C13-C14 40° | 12.4